## Calculated electron affinities of radicals (isolated molecules, 298.15 K, from a machine-learned potential, ±2 kJ/mol)

radical: anion | electron affinity (kJ/mol)
- C[N]C(C)c1conn1: C[N-]C(C)c1conn1 | 132